Reaction energies, computed (gas phase, 298.15 K, ±0.7 kcal/mol)

reaction	type	heat of reaction (kcal/mol)
CC(=O)CC(=O)N(C)CC#N + O (water) → CC(=O)CC(=O)N(C)CC(N)=O	addition of water to the C≡N bond	-22.9
CC(=O)CC(=O)N(C)CC(=O)O + CN (methylamine) → CNC(=O)CN(C)C(=O)CC(C)=O + O (water)	condensation of the acid with methylamine	-8.6
CC(=O)CC(=O)N(C)CC(C)=O + CN (methylamine) → CN=C(C)CC(=O)N(C)CC(C)=O + O (water)	imine formation with methylamine	-2.0
CC(=O)CC(=O)N(C)CC(C)C + O (water) → CC(=O)CC(=O)O + CNCC(C)C	hydrolysis of the C(=O)-N bond	8.5
CC(=O)CC(=O)N(C)CC(F)(F)F + ClCl (chlorine) → CN(CC(F)(F)F)C(=O)CC(=O)CCl + Cl (hydrogen chloride)	chlorination of a saturated carbon	-24.9
CC(=O)CC(=O)N(C)CCc1ccccc1 + C#N (hydrogen cyanide) → CN(CCc1ccccc1)C(=O)CC(C)(O)C#N	addition of hydrogen cyanide to the carbonyl group	-14.7
CC(=O)CC(=O)N(C)CCl + CN (methylamine) → CN=C(C)CC(=O)N(C)CCl + O (water)	imine formation with methylamine	-1.8
CC(=O)CC(=O)N(C)CF + O (water) → CN(CF)C(=O)CC(C)(O)O	hydration of the carbonyl group	-8.6